**Isomers of C9H8O4, computed (gas phase, 298.15 K, from a machine-learned potential, ±2 kJ/mol)**

isomer,enthalpy above the lowest of these (kJ/mol)
COC(=O)C(=O)Oc1ccccc1,94
O=C[C@@H]1C(=O)OC[C@H]1c1ccco1,148
O=C[C@@H](/C=C\C(=O)O)c1ccco1,173
O=C[C@@H](/C=C\c1ccco1)C(=O)O,168
O=C=C(CCC(=O)O)c1ccco1,159
O=C(O)COC(=O)c1ccccc1,0